Heats of reaction (computed, isolated molecules, 298.15 K, from a machine-learned potential, ±0.02 eV)

reaction: heat of reaction (eV), ΔG (eV)
- N#CCNC(=O)O + C = C#N + CCNC(=O)O: 0.183, 0.160
- N#CN([SiH3])C(=O)O + CO = COC(=O)N([SiH3])C#N + O: -0.245, -0.201
- N#CNC(=O)O + CO = COC(=O)NC#N + O: -0.239, -0.198
- NCN(B(O)O)C(=O)O + ClCl = NC(Cl)N(B(O)O)C(=O)O + Cl: -1.296, -1.270
- NCNC(=O)O + CO = COC(=O)NCN + O: -0.181, -0.136
- O=C(O)CNC(=O)O + ClCl = O=C(O)NC(Cl)C(=O)O + Cl: -1.151, -1.116
- O=C(O)N(CF)B(O)O + CN = CNC(=O)N(CF)B(O)O + O: -0.350, -0.298